Geometry and vibrations (calculated, isolated molecules, Å, at the energy minimum):

**C=C[C@H](c1ccccc1)c1ccncc1, C14H13N**

28
C=C[C@H](c1ccccc1)c1ccncc1
C -0.1848 -2.9943 0.1565
C -0.1848 -2.0698 -0.8020
C -0.5971 -0.6267 -0.6467
C 0.4768 0.3316 -1.1269
C 1.8325 0.0220 -1.0452
C 2.7944 0.9446 -1.4490
C 2.4101 2.1852 -1.9419
C 1.0574 2.5002 -2.0325
C 0.1009 1.5788 -1.6274
C -1.0478 -0.3001 0.7600
C -2.3977 -0.3166 1.0933
C -2.7821 -0.0389 2.4001
N -1.9239 0.2439 3.3820
C -0.6283 0.2564 3.0548
C -0.1462 -0.0018 1.7780
H 0.1094 -4.0111 -0.0602
H -0.4814 -2.7653 1.1706
H 0.1219 -2.3449 -1.8056
H -1.4639 -0.4769 -1.2989
H 2.1382 -0.9441 -0.6654
H 3.8428 0.6905 -1.3792
H 3.1560 2.9011 -2.2564
H 0.7492 3.4616 -2.4185
H -0.9510 1.8277 -1.6953
H -3.1468 -0.5405 0.3453
H -3.8304 -0.0412 2.6705
H 0.0601 0.4889 3.8574
H 0.9165 0.0399 1.5827

Frequencies (harmonic, cm-1): 26, 38, 65, 88, 112, 197, 235, 253, 286, 358, 385, 412, 440, 488, 538, 586, 624, 638, 676, 695, 713, 757, 769, 825, 848, 862, 881, 887, 935, 948, 975, 986, 991, 1004, 1007, 1010, 1019, 1025, 1051, 1089, 1093, 1104, 1108, 1173, 1200, 1210, 1217, 1243, 1262, 1285, 1312, 1335, 1338, 1365, 1378, 1445, 1452, 1486, 1531, 1531, 1609, 1632, 1644, 1652, 1687, 3015, 3144, 3155, 3168, 3168, 3172, 3176, 3187, 3187, 3196, 3197, 3207, 3241
Zero-point energy: 144.7 kcal/mol
Entropy at 298.15 K (vibrations below 60 cm^-1 counted as 60): 466.7 J/(mol K)
Rotational constants (GHz): 1.057, 0.414, 0.362

**C=CC[C@H](B(O)O)c1ccccc1, C10H13BO2**

26
C=CC[C@H](B(O)O)c1ccccc1
C 3.0119 0.2041 -0.8946
C 2.4960 0.0264 0.3202
C 1.5261 -1.0528 0.6810
C 0.1611 -0.4845 1.1349
B -0.7751 -1.6377 1.6951
O -2.0680 -1.8237 1.3063
O -0.2553 -2.4841 2.6275
C -0.5045 0.3422 0.0646
C -0.8456 1.6758 0.2903
C -1.4793 2.4324 -0.6903
C -1.7845 1.8653 -1.9218
C -1.4525 0.5364 -2.1628
C -0.8212 -0.2160 -1.1782
H 2.7536 -0.4566 -1.7121
H 3.7007 1.0094 -1.1043
H 2.7653 0.7142 1.1161
H 1.9249 -1.6591 1.4959
H 1.3894 -1.7184 -0.1742
H 0.3619 0.1747 1.9881
H -2.3391 -1.1916 0.6360
H -0.9002 -3.1348 2.9134
H -0.6069 2.1270 1.2450
H -1.7322 3.4646 -0.4920
H -2.2755 2.4516 -2.6852
H -1.6843 0.0843 -3.1172
H -0.5667 -1.2491 -1.3814

Frequencies (harmonic, cm-1): 25, 40, 57, 68, 98, 141, 185, 249, 291, 325, 380, 411, 421, 466, 541, 546, 581, 620, 627, 640, 672, 714, 760, 797, 853, 862, 924, 931, 936, 972, 989, 1005, 1014, 1018, 1030, 1036, 1053, 1056, 1088, 1112, 1172, 1192, 1201, 1225, 1243, 1314, 1321, 1336, 1342, 1367, 1384, 1430, 1458, 1486, 1492, 1532, 1629, 1651, 1695, 3006, 3038, 3086, 3135, 3144, 3165, 3171, 3186, 3194, 3208, 3234, 3831, 3854
Zero-point energy: 134.7 kcal/mol
Entropy at 298.15 K (vibrations below 60 cm^-1 counted as 60): 472.6 J/(mol K)
Rotational constants (GHz): 0.952, 0.658, 0.464

**C=CC[C@H](c1ccccc1)C(C)(C)C, C14H20**

34
C=CC[C@H](c1ccccc1)C(C)(C)C
C -3.7515 0.8314 0.5690
C -2.7100 0.0506 0.2841
C -1.4455 0.0125 1.0856
C -0.2334 0.4811 0.2615
C -0.0110 -0.4202 -0.9355
C 0.0598 -1.8106 -0.8191
C 0.2778 -2.6134 -1.9340
C 0.4218 -2.0417 -3.1932
C 0.3389 -0.6608 -3.3275
C 0.1233 0.1361 -2.2085
C 1.0516 0.7122 1.1113
C 0.7961 1.8401 2.1139
C 1.4906 -0.5356 1.8750
C 2.1910 1.1507 0.1906
H -4.6371 0.8358 -0.0499
H -3.7437 1.4866 1.4310
H -2.7509 -0.5881 -0.5915
H -1.5673 0.6452 1.9644
H -1.2731 -1.0046 1.4446
H -0.4932 1.4666 -0.1403
H -0.0623 -2.2800 0.1473
H 0.3304 -3.6871 -1.8176
H 0.5892 -2.6658 -4.0595
H 0.4379 -0.2035 -4.3021
H 0.0553 1.2106 -2.3225
H 1.7235 2.0948 2.6284
H 0.4348 2.7374 1.6082
H 0.0681 1.5595 2.8736
H 1.7527 -1.3482 1.1985
H 0.7159 -0.8861 2.5578
H 2.3747 -0.3044 2.4713
H 3.0744 1.3951 0.7820
H 1.9117 2.0379 -0.3814
H 2.4595 0.3659 -0.5153

Frequencies (harmonic, cm-1): 33, 54, 60, 83, 100, 176, 208, 241, 259, 266, 286, 298, 313, 346, 364, 393, 410, 417, 460, 521, 542, 615, 626, 657, 715, 743, 792, 808, 862, 919, 931, 934, 944, 951, 955, 959, 962, 990, 1005, 1018, 1025, 1030, 1050, 1052, 1082, 1098, 1142, 1173, 1202, 1211, 1224, 1236, 1268, 1272, 1310, 1320, 1327, 1349, 1364, 1388, 1401, 1402, 1429, 1458, 1486, 1488, 1490, 1494, 1495, 1512, 1517, 1526, 1532, 1630, 1651, 1692, 3010, 3024, 3027, 3032, 3044, 3095, 3095, 3099, 3102, 3114, 3117, 3118, 3138, 3154, 3169, 3178, 3188, 3195, 3206, 3231
Zero-point energy: 190.0 kcal/mol
Entropy at 298.15 K (vibrations below 60 cm^-1 counted as 60): 500.0 J/(mol K)
Rotational constants (GHz): 0.813, 0.568, 0.419

**C=CC[C@H](c1ccccc1)C(F)F, C11H12F2**

25
C=CC[C@H](c1ccccc1)C(F)F
C 0.0581 3.4541 0.8201
C 0.3304 2.1512 0.7656
C 1.0208 1.4900 -0.3858
C 0.1171 0.4486 -1.0635
C -0.2656 -0.6857 -0.1412
C 0.6996 -1.5241 0.4214
C 0.3284 -2.5464 1.2866
C -1.0107 -2.7436 1.6074
C -1.9780 -1.9143 1.0536
C -1.6048 -0.8946 0.1844
C 0.7450 -0.0670 -2.3421
F 0.8669 0.9487 -3.2405
F 2.0029 -0.5396 -2.1216
H 0.3409 4.1190 0.0144
H -0.4476 3.8882 1.6703
H 0.0323 1.5095 1.5875
H 1.3183 2.2404 -1.1182
H 1.9280 0.9918 -0.0392
H -0.8016 0.9478 -1.3803
H 1.7430 -1.3819 0.1792
H 1.0866 -3.1891 1.7113
H -1.2970 -3.5368 2.2829
H -3.0211 -2.0569 1.2981
H -2.3608 -0.2459 -0.2389
H 0.1688 -0.8633 -2.8115

Frequencies (harmonic, cm-1): 35, 51, 73, 86, 104, 170, 196, 252, 288, 325, 352, 411, 443, 522, 553, 624, 627, 658, 708, 715, 773, 798, 862, 929, 935, 940, 946, 975, 991, 1009, 1019, 1025, 1051, 1076, 1096, 1108, 1138, 1174, 1185, 1205, 1223, 1247, 1289, 1320, 1325, 1346, 1367, 1374, 1409, 1418, 1461, 1490, 1494, 1534, 1632, 1654, 1694, 3047, 3057, 3099, 3103, 3142, 3155, 3174, 3185, 3194, 3204, 3211, 3236
Zero-point energy: 128.0 kcal/mol
Entropy at 298.15 K (vibrations below 60 cm^-1 counted as 60): 461.6 J/(mol K)
Rotational constants (GHz): 0.993, 0.588, 0.447

**C=CC[C@H](c1ccccc1)C1CC1, C13H16**

29
C=CC[C@H](c1ccccc1)C1CC1
C -3.1282 0.8658 1.8599
C -2.3184 0.7366 0.8099
C -1.6868 -0.5533 0.3912
C -0.1521 -0.5059 0.4432
C 0.4258 0.5439 -0.4776
C 0.1831 0.5090 -1.8526
C 0.7358 1.4632 -2.6982
C 1.5456 2.4709 -2.1827
C 1.7934 2.5171 -0.8168
C 1.2347 1.5603 0.0259
C 0.4362 -1.8676 0.1512
C 0.5599 -2.8618 1.2690
C 1.7900 -2.2048 0.6975
H -3.5476 1.8229 2.1342
H -3.3947 0.0122 2.4701
H -2.0685 1.6129 0.2212
H -2.0331 -1.3615 1.0383
H -1.9948 -0.8038 -0.6283
H 0.1339 -0.2382 1.4657
H -0.4425 -0.2697 -2.2698
H 0.5366 1.4195 -3.7599
H 1.9792 3.2110 -2.8401
H 2.4206 3.2956 -0.4051
H 1.4279 1.6034 1.0903
H 0.2008 -2.2682 -0.8273
H 0.2330 -2.5453 2.2494
H 0.3975 -3.9061 1.0512
H 2.4514 -2.8073 0.0943
H 2.2813 -1.4507 1.2957

Frequencies (harmonic, cm-1): 32, 55, 63, 77, 110, 152, 196, 241, 293, 354, 374, 391, 410, 484, 545, 599, 626, 661, 712, 757, 780, 794, 832, 858, 876, 922, 929, 934, 945, 971, 980, 987, 1004, 1018, 1026, 1048, 1049, 1070, 1076, 1093, 1133, 1142, 1165, 1173, 1199, 1200, 1224, 1228, 1243, 1280, 1316, 1322, 1347, 1349, 1378, 1424, 1458, 1474, 1487, 1489, 1517, 1532, 1632, 1652, 1693, 3015, 3026, 3076, 3138, 3139, 3143, 3149, 3151, 3169, 3170, 3185, 3194, 3206, 3225, 3233, 3238
Zero-point energy: 158.5 kcal/mol
Entropy at 298.15 K (vibrations below 60 cm^-1 counted as 60): 466.6 J/(mol K)
Rotational constants (GHz): 0.935, 0.626, 0.449

**C=CC[C@H](c1ccccc1)c1ccc(F)cc1, C16H15F**

32
C=CC[C@H](c1ccccc1)c1ccc(F)cc1
C 1.4654 0.8213 3.7264
C 0.5176 0.6483 2.8060
C 0.6142 1.1583 1.4025
C 0.6326 0.0219 0.3660
C 0.9218 0.5007 -1.0434
C 0.7381 1.8200 -1.4504
C 0.9937 2.2018 -2.7663
C 1.4404 1.2693 -3.6920
C 1.6303 -0.0520 -3.2957
C 1.3700 -0.4288 -1.9859
C -0.6552 -0.7768 0.4175
C -1.8387 -0.2560 -0.1086
C -3.0331 -0.9598 -0.0233
C -3.0276 -2.1980 0.5946
F -4.1795 -2.8860 0.6787
C -1.8778 -2.7517 1.1222
C -0.6919 -2.0284 1.0273
H 2.3749 1.3628 3.4994
H 1.3559 0.4319 4.7281
H -0.3810 0.0995 3.0656
H 1.5200 1.7577 1.2937
H -0.2395 1.8100 1.1968
H 1.4430 -0.6558 0.6484
H 0.4003 2.5659 -0.7447
H 0.8458 3.2309 -3.0620
H 1.6434 1.5669 -4.7109
H 1.9821 -0.7861 -4.0070
H 1.5125 -1.4589 -1.6836
H -1.8260 0.7066 -0.6035
H -3.9537 -0.5678 -0.4296
H -1.9158 -3.7224 1.5933
H 0.2174 -2.4451 1.4405

Frequencies (harmonic, cm-1): 22, 33, 46, 62, 69, 134, 153, 194, 216, 269, 313, 335, 387, 408, 416, 423, 455, 490, 544, 552, 616, 628, 651, 666, 710, 721, 737, 786, 830, 836, 848, 858, 879, 923, 938, 944, 957, 971, 977, 987, 1005, 1018, 1026, 1034, 1047, 1057, 1103, 1109, 1137, 1173, 1177, 1203, 1214, 1220, 1243, 1264, 1272, 1306, 1321, 1322, 1336, 1352, 1360, 1377, 1449, 1459, 1484, 1490, 1533, 1549, 1631, 1643, 1652, 1657, 1693, 3022, 3035, 3080, 3140, 3156, 3167, 3178, 3179, 3181, 3190, 3198, 3208, 3213, 3214, 3234
Zero-point energy: 164.8 kcal/mol
Entropy at 298.15 K (vibrations below 60 cm^-1 counted as 60): 514.7 J/(mol K)
Rotational constants (GHz): 0.592, 0.322, 0.239